**Enthalpies of isomers (computed, gas phase, 298.15 K)**

**C9H18NP (±0.2 kcal/mol)**

isomer: enthalpy above the lowest of these (kcal/mol)
CP(C)[C@@H]1CCC=C[C@@H]1CN: 0.7
CP(C)[C@@H]1CCC=C[C@H]1CN: 0.0

**C13H15F3N4O3S (±1 kcal/mol)**

CC(C)(C)c1c(C(=O)c2nnsn2)c[nH]c1OCCOC(F)(F)F: 41.9
O=S(=O)(Nc1ccc2[nH]nnc2c1)[C@@H]1CCC[C@@H](OC(F)(F)F)C1: 19.8
O=C(N[C@@H](F)C(=O)N[C@@H]1C[C@@H](C(F)F)[C@@H]2COC[C@@H]21)c1ncns1: 0.0

**C11H19ClN6O2 (±0.3 kcal/mol)**

C[C@@H](n1nccn1)[C@@]1(O)C[C@@H](Cl)CC[C@]1(/C=N\O)NN: 5.2
C[C@@H](n1nccn1)[C@@]1(O)C[C@H](Cl)CC[C@@]1(/C=N/O)NN: 4.0
C[C@@H](n1nccn1)[C@@]1(O)C[C@H](Cl)CC[C@@]1(/C=N\O)NN: 3.4
C[C@@H](n1nccn1)[C@@]1(O)C[C@H](Cl)CC[C@]1(/C=N/O)NN: 0.0

**C9H15NO3 (±0.2 kcal/mol)**

CC(C)(C)C/C=C\C(=O)C[N+](=O)[O-]: 2.8
CC(C)(C)C/C=C/C(=O)C[N+](=O)[O-]: 0.0

**C10H14N2O2 (±0.6 kcal/mol)**

C#C[C@@H]1[C@H](CC=C)NCC[C@@H]1[N+](=O)[O-]: 100.3
COC/C(Cc1ccc(N)cc1)=N/O: 32.0
N=C(CCCO)OCc1ccncc1: 1.5
N=C(Cc1ccncc1)OCCCO: 0.0

**C9H10O3 (±0.2 kcal/mol)**

O=C[C@H]1C=C[C@H](CC(=O)O)C=C1: 0.2
O=C[C@H]1C=C[C@@H](CC(=O)O)C=C1: 0.0

**C8H12O4 (±0.5 kcal/mol)**

COC(=O)[C@@H]1CC[C@@H](CO)C1=O: 13.4
CC(=O)O[C@@H]1CCC(=O)[C@@H](O)C1: 2.2
O=C(O)C[C@@H]1CC[C@@H](CO)C1=O: 0.0

**C8H13F2N (±0.5 kcal/mol)**

CN(C)/C=C(/C(F)F)C1CC1: 35.3
CN(C)[C@@H]1CCC=C1C(F)F: 13.5
NC[C@@H]1CCC=C[C@H]1C(F)F: 0.0